Computed acidities of C#CCC=COCCN (gas phase, 298.15 K, machine-learned potential, ±0.5 kcal/mol)

| ion formed | atom | deprotonation enthalpy (kcal/mol) |
| --- | --- | --- |
| [C-]#CCC=COCCN | C | 377.3 |
| C#CCC=COCC[NH-] | N | 390.5 |